## Reaction enthalpies from bond strengths, calculated (gas phase, 298.15 K, bond dissociation enthalpies in kcal/mol, machine-learned potential, ±0.6 kcal/mol)

CC(=O)c1cccc(OC[N+](=O)[O-])c1 + F (hydrogen fluoride) -> CC(=O)F + O=[N+]([O-])COc1ccccc1: ΔH -0.2 kcal/mol
  broken: C-C in CC(=O)c1cccc(OC[N+](=O)[O-])c1 98.2, F-H in F (hydrogen fluoride) 136.3
  formed: C-F in CC(=O)F 121.7, C-H in O=[N+]([O-])COc1ccccc1 113.0

CC(C)(C)COc1cccc(Br)c1 + N (ammonia) -> NBr + CC(C)(C)COc1ccccc1: ΔH 24.9 kcal/mol
  broken: Br-C in CC(C)(C)COc1cccc(Br)c1 82.1, N-H in N (ammonia) 107.2
  formed: Br-N in NBr 52.1, C-H in CC(C)(C)COc1ccccc1 112.3

CC(C)(C)COc1cccc(C#N)c1 + Br (hydrogen bromide) -> CC(C)(C)COc1cccc(Br)c1 + C#N (hydrogen cyanide): ΔH 12.6 kcal/mol
  broken: C-C in CC(C)(C)COc1cccc(C#N)c1 133.8, Br-H in Br (hydrogen bromide) 87.2
  formed: C-Br in CC(C)(C)COc1cccc(Br)c1 82.1, C-H in C#N (hydrogen cyanide) 126.3